Calculated electron affinities of radicals (isolated molecules, 298.15 K, ±0.5 kcal/mol)

radical,anion,electron affinity (kcal/mol)
COC=CC1CC1[CH]C#N,COC=CC1CC1[CH-]C#N,32.5